## Tautomers (computed, isolated molecules, 298.15 K, ±0.02 eV)

tautomer A: tautomer B; ΔH (A to B) (eV); ΔG (A to B) (eV); B at equilibrium (%)
C=C(O)OCC#CCOC: COCC#CCOC(C)=O; -1.134; -1.150; >99
COCC#CC=[N+]([O-])O: COCC#CC[N+](=O)[O-]; -0.319; -0.324; >99
C=C(O)CCC#Cc1ccc(OC)cc1: COc1ccc(C#CCCC(C)=O)cc1; -0.517; -0.565; >99
COc1ccc(C#CCC=C(C)O)cc1: COc1ccc(C#CCCC(C)=O)cc1; -0.538; -0.563; >99
CP(C)CC#CC(=N)O: CP(C)CC#CC(N)=O; -0.487; -0.528; >99
CS(=O)C#CCC=C(O)O: CS(=O)C#CCCC(=O)O; -1.117; -1.109; >99
Cc1ccc(C#CC=C(N)O)cc1: Cc1ccc(C#CCC(N)=O)cc1; -0.700; -0.714; >99
Cc1ccc(C#CCC(=N)O)cc1: Cc1ccc(C#CCC(N)=O)cc1; -0.517; -0.536; >99
N#CCC#CC=C(N)O: N#CCC#CCC(N)=O; -0.674; -0.686; >99
N#CCC#CCC(=N)O: N#CCC#CCC(N)=O; -0.535; -0.547; >99
N=C(O)CC#CC=C(O)O: NC(=O)CC#CCC(=O)O; -1.326; -1.325; >99
N=C(O)CC#CCC(=O)O: NC(=O)CC#CCC(=O)O; -0.594; -0.597; >99
NC(O)=CC#CC=C(O)O: NC(=O)CC#CCC(=O)O; -1.465; -1.462; >99
NC(=O)CC#CC=C(O)O: NC(=O)CC#CCC(=O)O; -0.755; -0.762; >99
Nc1ccc(C#CC=C(O)O)cc1: Nc1ccc(C#CCC(=O)O)cc1; -0.684; -0.692; >99
OC(O)=CC#CC1CCC1: O=C(O)CC#CC1CCC1; -0.702; -0.706; >99
OC(O)=CC#Cc1ccncc1: O=C(O)CC#Cc1ccncc1; -0.704; -0.707; >99